# Conformers, computed (gas phase, atoms numbered as in the SMILES, hydrogens last, machine-learned potential, ±0.4 kJ/mol)

## CC[C@H]1C[C@@H](C(C)C)C(=O)O1

conformer,shape,relative energy (kJ/mol)
1,C1-C2-C3-C4 65°; C4-C5-C6-C7 -66°,0.0
2,C1-C2-C3-C4 -180°; C4-C5-C6-C7 -171°,1.2
3,C1-C2-C3-C4 -61°; C4-C5-C6-C7 -66°,2.0
4,C1-C2-C3-C4 65°; C4-C5-C6-C7 -171°,2.0
5,C1-C2-C3-C4 180°; C4-C5-C6-C7 -167°,2.4

## CC[C@H]1C[C@H](C(F)(F)F)OC1=O

conformer,shape,relative energy (kJ/mol)
1,C1-C2-C3-C4 65°; C4-C5-C6-F7 65°,0.0
2,C1-C2-C3-C4 -59°; C4-C5-C6-F7 -55°,1.9
3,C1-C2-C3-C4 -56°; C4-C5-C6-F7 -180°,5.2
4,C1-C2-C3-C4 73°; C4-C5-C6-F7 -59°,5.9
5,C1-C2-C3-C4 178°; C4-C5-C6-F7 62°,6.0

## CC[C@H]1C[C@H](C(N)=O)C(=O)O1

conformer,shape,relative energy (kJ/mol)
1,C1-C2-C3-C4 179°; C4-C5-C6-N7 -170°; C5-C6-N7-H21 174°; hydrogen bond N7-H···O10 2.24 Å,0.0
2,C1-C2-C3-C4 -176°; C4-C5-C6-N7 -162°; C5-C6-N7-H21 20°; hydrogen bond N7-H···O10 2.04 Å,1.5
3,C1-C2-C3-C4 -54°; C4-C5-C6-N7 -165°; C5-C6-N7-H21 20°; hydrogen bond N7-H···O10 2.05 Å,2.6
4,C1-C2-C3-C4 -61°; C4-C5-C6-N7 -170°; C5-C6-N7-H21 16°; hydrogen bond N7-H···O10 2.23 Å,3.3